Deprotonation enthalpies, calculated (isolated molecules, 298.15 K, ±0.6 kcal/mol):

**C[Si](C)(C)CC(=O)CC(O)CCl**

ion formed                     atom  deprotonation enthalpy (kcal/mol)
C[Si](C)(C)[CH-]C(=O)CC(O)CCl  C     343.3
C[Si](C)(C)CC(=O)[CH-]C(O)CCl  C     349.8
C[Si](C)(C)CC(=O)CC([O-])CCl   O     357.6

**CC(=O)C1CCC([N+](=O)[O-])C1**

ion formed                        atom  deprotonation enthalpy (kcal/mol)
CC(=O)C1CC[C-]([N+](=O)[O-])C1    C     349.5
[CH2-]C(=O)C1CCC([N+](=O)[O-])C1  C     355.8
CC(=O)[C-]1CCC([N+](=O)[O-])C1    C     357.7

**O=[N+]([O-])c1ccc(-c2ccc(CCl)[nH]2)cc1**

ion formed                              atom  deprotonation enthalpy (kcal/mol)
O=[N+]([O-])c1ccc(-c2ccc(CCl)[n-]2)cc1  N     329.3

**CCS(=O)(=O)C1(OC)Cc2nsc(C(=O)NC(F)F)c21**

ion formed                                   atom  deprotonation enthalpy (kcal/mol)
CCS(=O)(=O)C1(OC)Cc2nsc(C(=O)[N-]C(F)F)c21   N     322.8
C[CH-]S(=O)(=O)C1(OC)Cc2nsc(C(=O)NC(F)F)c21  C     345.0